## Heats of reaction, computed (gas phase, 298.15 K, ±0.03 eV)

reaction: type | heat of reaction (eV) | ΔG (eV)
- COC(=O)CNC(=O)OCN(C)C + water (O) = CN(C)CO + COC(=O)CNC(=O)O: hydrolysis of the C(=O)-O bond | 0.133 | 0.042
- COC(=O)CNC(=O)OCN(C)C + water (O) = CN(C)COC(=O)O + COC(=O)CN: hydrolysis of the C(=O)-N bond | 0.302 | 0.202
- CCC#CCCl + water (O) = CCC#CCO + hydrogen chloride (Cl): exchange of chlorine for hydroxyl | 0.220 | 0.236
- CCC#CCCl + chlorine (ClCl) = ClCC#CCCCl + hydrogen chloride (Cl): chlorination of a saturated carbon | -1.210 | -1.194
- COCCC(O)Oc1ccccc1 + methane (C) = CCC(O)Oc1ccccc1 + dimethyl ether (COC): exchange of groups with methane | 0.345 | 0.238
- COCCC(O)Oc1ccccc1 = COCC=COc1ccccc1 + water (O): loss of water | 0.865 | 0.341
- CCC(C)(C)C1CO1 + water (O) = CCC(C)(C)C(O)CO: opening of the epoxide with water | -0.895 | -0.431
- CCC(C)(C)C1CO1 + chlorine (ClCl) = CC(C)(CCCl)C1CO1 + hydrogen chloride (Cl): chlorination of a saturated carbon | -1.227 | -1.220
- ONc1nnsc1CS + chlorine (ClCl) = ONc1nnsc1C(S)Cl + hydrogen chloride (Cl): chlorination of a saturated carbon | -1.108 | -1.052
- ONc1nnsc1CS + methane (C) = methanethiol (CS) + Cc1snnc1NO: exchange of groups with methane | 0.109 | -0.009
- OB(O)c1ccc(C2CO2)o1 + nitric acid (O[N+](=O)[O-]) = O=[N+]([O-])c1cc(C2CO2)oc1B(O)O + water (O): nitration of the aromatic ring with nitric acid | -1.228 | -1.144
- OB(O)c1ccc(C2CO2)o1 + water (O) = OCC(O)c1ccc(B(O)O)o1: opening of the epoxide with water | -0.945 | -0.488